Computed tautomeric equilibria (gas phase, 298.15 K, from a machine-learned potential, ±2 kJ/mol)

tautomer A: tautomer B | ΔH (A to B) (kJ/mol) | ΔG (A to B) (kJ/mol) | B at equilibrium (%)
CSC=C(O)C(O)CCl: CSCC(=O)C(O)CCl | -30.4 | -28.1 | >99
CSCC(O)C(O)=CCl: CSCC(=O)C(O)CCl | -44.5 | -44.2 | >99
CSCC(O)C(=O)CCl: CSCC(=O)C(O)CCl | -11.3 | -9.4 | 98
CSCC(O)=C(O)CCl: CSCC(=O)C(O)CCl | -31.7 | -29.4 | >99
C[Si](C)(C)CC(O)C(=O)c1ccc(F)cc1: C[Si](C)(C)CC(=O)C(O)c1ccc(F)cc1 | -8.1 | -8.8 | 97
C[Si](C)(C)C=C(O)C(O)c1ccc(F)cc1: C[Si](C)(C)CC(=O)C(O)c1ccc(F)cc1 | -57.0 | -56.5 | >99
C[Si](C)(C)CC(O)=C(O)c1ccc(F)cc1: C[Si](C)(C)CC(=O)C(O)c1ccc(F)cc1 | -42.6 | -41.8 | >99
Cc1ccc(C=C(O)C(O)C(=O)O)cc1: Cc1ccc(CC(=O)C(O)C(=O)O)cc1 | -40.3 | -38.9 | >99
Cc1ccc(CC(=O)C(O)=C(O)O)cc1: Cc1ccc(CC(=O)C(O)C(=O)O)cc1 | -55.0 | -53.6 | >99
Cc1ccc(C=C(O)C(O)=C(O)O)cc1: Cc1ccc(CC(=O)C(O)C(=O)O)cc1 | -122.6 | -119.1 | >99
Cc1ccc(CC(=O)C(=O)C(O)O)cc1: Cc1ccc(CC(=O)C(O)C(=O)O)cc1 | -89.9 | -84.6 | >99
Cc1ccc(CC(O)=C(O)[SiH3])cc1: Cc1ccc(CC(=O)C(O)[SiH3])cc1 | -32.3 | -29.7 | >99
Cc1ccc(CC(O)C(=O)[SiH3])cc1: Cc1ccc(CC(=O)C(O)[SiH3])cc1 | -23.2 | -22.2 | >99
Cc1ccc(C=C(O)C(O)[SiH3])cc1: Cc1ccc(CC(=O)C(O)[SiH3])cc1 | -43.8 | -42.1 | >99
N#CC(O)C(O)=CCF: N#CC(O)C(=O)CCF | -44.3 | -44.7 | >99
N#CC(=O)C(O)CCF: N#CC(O)C(=O)CCF | -10.3 | -11.9 | >99
N#CC(O)=C(O)CCF: N#CC(O)C(=O)CCF | -10.0 | -12.3 | >99
N#CC(=O)C(O)CO: N#CC(O)C(=O)CO | -7.5 | -7.3 | 95
N#CC(O)C(O)=CO: N#CC(O)C(=O)CO | -33.7 | -30.9 | >99
N#CC(O)C(O)C=O: N#CC(O)C(=O)CO | -3.1 | -4.5 | 86
N#CC(O)=C(O)CO: N#CC(O)C(=O)CO | -17.4 | -15.6 | >99
N#CCC(O)=C(O)c1ccc([N+](=O)[O-])cc1: N#CCC(=O)C(O)c1ccc([N+](=O)[O-])cc1 | -36.7 | -35.7 | >99
N#CC=C(O)C(O)c1ccc([N+](=O)[O-])cc1: N#CCC(=O)C(O)c1ccc([N+](=O)[O-])cc1 | -21.3 | -23.0 | >99
N#CCC(O)C(=O)c1ccc([N+](=O)[O-])cc1: N#CCC(=O)C(O)c1ccc([N+](=O)[O-])cc1 | 4.8 | 3.4 | 20
N#CCC(O)=C(O)CC(F)F: N#CCC(O)C(=O)CC(F)F | -28.4 | -29.3 | >99
N#CC=C(O)C(O)CC(F)F: N#CCC(O)C(=O)CC(F)F | -18.5 | -20.5 | >99
N#CCC(=O)C(O)CC(F)F: N#CCC(O)C(=O)CC(F)F | -5.1 | -6.6 | 93
N#CCC(O)C(O)=CC(F)F: N#CCC(O)C(=O)CC(F)F | -40.0 | -41.5 | >99